Cross cut from magnesium oxide, Mg20O20, computed

Root-mean-square spreads of the atoms along three axes (Å): as cut 2.9 × 2.6 × 2.4, relaxed 3.0 × 2.2 × 1.3

Energy released: 42.6 eV, ±2%

As cut (Å):
O (-6.26, -0.02, -0.04); O (-4.15, -0.02, -2.06); Mg (-4.14, -0.02, -0.04); Mg (-2.10, 0.04, -2.05); O (-2.05, 0.03, 0.01); O (-0.01, -6.20, -0.02); O (-0.02, -4.16, -2.11); Mg (0.01, -4.16, 0.03); Mg (0.02, -2.07, -2.08); O (0.00, -2.08, -0.04); O (0.01, 0.06, -6.20); Mg (0.01, -0.00, -4.19); O (-0.01, 0.01, -2.08); Mg (0.00, 0.01, -0.03); O (-0.04, 0.00, 2.05); Mg (0.00, 0.01, 4.16); O (0.02, 0.01, 6.24); Mg (0.00, 2.09, -2.08); O (-0.00, 2.10, -0.01); O (-0.08, 4.18, -2.09); Mg (-0.01, 4.17, 0.03); Mg (-0.01, 6.24, -2.11); O (0.00, 6.22, 0.02); Mg (2.08, -6.25, 0.01); O (2.07, -4.17, -0.01); Mg (2.08, -2.07, 0.00); Mg (2.09, 0.03, -6.25); O (2.06, -0.02, -4.17); Mg (2.08, 0.00, -2.04); O (2.08, 0.01, -0.03); Mg (2.10, -0.01, 2.08); O (2.08, 0.01, 4.15); Mg (2.11, -0.01, 6.26); Mg (2.06, 2.09, -0.03); O (2.12, 4.14, 0.02); Mg (2.09, 6.24, 0.03); O (4.17, -0.01, -2.06); Mg (4.17, -0.02, -0.04); Mg (6.22, 0.01, -2.05); O (6.25, -0.04, -0.02)

Relaxed (Å):
O (-1.00, 1.49, 1.68); O (-3.40, 2.40, -1.26); Mg (-2.14, 1.89, 0.14); Mg (-3.16, 0.78, -2.13); O (-1.87, -0.04, -0.94); O (2.32, -3.68, -0.36); O (-0.14, -2.87, -3.08); Mg (1.14, -3.20, -1.73); Mg (-0.76, -1.25, -2.09); O (0.72, -1.48, -0.83); O (-1.09, -1.43, -6.04); Mg (-2.35, -0.33, -5.43); O (-2.50, 0.69, -3.90); Mg (-0.20, -0.03, 0.28); O (0.45, -0.95, 1.90); Mg (-0.20, 0.44, 3.02); O (1.35, 0.84, 3.98); Mg (-0.70, 1.44, -3.49); O (0.73, 1.30, -0.80); O (-0.60, 3.21, -2.85); Mg (0.53, 3.19, -1.23); Mg (-2.09, 3.68, -1.77); O (-1.13, 3.62, -0.12); Mg (3.89, -3.14, 0.56); O (2.98, -2.27, 2.02); Mg (1.42, -2.32, 0.87); Mg (0.05, -1.75, -4.61); O (0.34, -0.16, -3.44); Mg (1.64, 0.06, -1.97); O (3.44, 0.42, 1.23); Mg (2.29, -0.50, 2.65); O (4.07, -0.35, 3.89); Mg (3.04, 0.89, 4.68); Mg (2.58, 1.71, 0.02); O (1.74, 3.43, 0.35); Mg (0.10, 3.07, 1.24); O (3.38, 0.67, -1.58); Mg (4.59, -1.05, 2.19); Mg (4.39, -0.28, -0.35); O (5.23, -1.78, 0.46)